## Proton affinities, calculated (gas phase, 298.15 K, from a machine-learned potential, ±2 kJ/mol)

### CN(C)C1CCCC(O)O1

ion formed            atom  proton affinity (kJ/mol)
C[NH+](C)C1CCCC(O)O1  N     966.4

### CN(C)C1CCCC(S(C)(=O)=O)O1

ion formed                     atom  proton affinity (kJ/mol)
CN(C)C1CCCC(S(C)(=O)=[OH+])O1  O     843.7

### CN(C)C1CCCC(S)O1

ion formed             atom  proton affinity (kJ/mol)
C[NH+](C)C1CCCC(S)O1   N     958.4
CN(C)C1CCCC([SH2+])O1  S     816.3

### COC(=O)C1CCCC(Br)O1

ion formed               atom  proton affinity (kJ/mol)
COC(=[OH+])C1CCCC(Br)O1  O     845.2
COC(=O)C1CCCC(Br)[OH+]1  O     817.5
C[OH+]C(=O)C1CCCC(Br)O1  O     784.5